## Conformers (computed, gas phase, atoms numbered as in the SMILES, hydrogens last, machine-learned potential, ±0.4 kJ/mol)

### CP(C)CC(=O)Cl

conformer,shape,energy above the lowest (kJ/mol)
1,C1-P2-C4-C5 -48°; P2-C4-C5-O6 -80°,0.0
2,C1-P2-C4-C5 71°; P2-C4-C5-O6 -97°,5.1
3,C1-P2-C4-C5 74°; P2-C4-C5-O6 -11°,8.9
4,C1-P2-C4-C5 -51°; P2-C4-C5-O6 -1°,9.1

### CP(C)CC(=O)OC(F)(F)F

conformer,shape,energy above the lowest (kJ/mol)
1,C1-P2-C4-C5 56°; P2-C4-C5-O6 -82°; C4-C5-O7-C8 -175°; C5-O7-C8-F9 179°,0.0
2,C1-P2-C4-C5 -73°; P2-C4-C5-O6 90°; C4-C5-O7-C8 176°; C5-O7-C8-F9 -179°,5.6
3,C1-P2-C4-C5 176°; P2-C4-C5-O6 -18°; C4-C5-O7-C8 177°; C5-O7-C8-F9 -179°,10.2
4,C1-P2-C4-C5 -52°; P2-C4-C5-O6 0°; C4-C5-O7-C8 -180°; C5-O7-C8-F9 -61°,11.8

### CP(C)CC(=O)c1ccccc1

conformer,shape,energy above the lowest (kJ/mol)
1,C1-P2-C4-C5 -42°; P2-C4-C5-O6 -82°; C4-C5-C7-C8 3°,0.0
2,C1-P2-C4-C5 67°; P2-C4-C5-O6 -97°; C4-C5-C7-C8 172°,1.0
3,C1-P2-C4-C5 64°; P2-C4-C5-O6 -99°; C4-C5-C7-C8 -5°,1.0
4,C1-P2-C4-C5 -175°; P2-C4-C5-O6 12°; C4-C5-C7-C8 -4°,6.8

### CS(=O)(=O)C(=O)CC=O

conformer,shape,energy above the lowest (kJ/mol)
1,C1-S2-C5-O6 -3°; S2-C5-C7-C8 -85°; C5-C7-C8-O9 -116°,0.0
2,C1-S2-C5-O6 -48°; S2-C5-C7-C8 -78°; C5-C7-C8-O9 -9°,0.7
3,C1-S2-C5-O6 2°; S2-C5-C7-C8 -160°; C5-C7-C8-O9 141°,1.8
4,C1-S2-C5-O6 -3°; S2-C5-C7-C8 86°; C5-C7-C8-O9 -149°,3.5

### CS(=O)(=O)C(=O)CCC#N

conformer,shape,energy above the lowest (kJ/mol)
1,C1-S2-C5-O6 2°; S2-C5-C7-C8 -176°; C5-C7-C8-C9 -178°,0.0
2,C1-S2-C5-O6 2°; S2-C5-C7-C8 176°; C5-C7-C8-C9 -69°,1.0
3,C1-S2-C5-O6 -1°; S2-C5-C7-C8 -93°; C5-C7-C8-C9 -177°,4.5
4,C1-S2-C5-O6 6°; S2-C5-C7-C8 81°; C5-C7-C8-C9 60°,4.9

### CS(=O)(=O)C(=O)CS

conformer,shape,energy above the lowest (kJ/mol)
1,C1-S2-C5-O6 -11°; S2-C5-C7-S8 -92°; C5-C7-S8-H14 68°,0.0
2,C1-S2-C5-O6 0°; S2-C5-C7-S8 164°; C5-C7-S8-H14 43°,2.4
3,C1-S2-C5-O6 0°; S2-C5-C7-S8 -180°; C5-C7-S8-H14 180°,6.2